Enthalpies of isomers (computed, isolated molecules, 298.15 K):

C10H12O3S (±3 kJ/mol):

{"isomer": "O=C(OCS)[C@@H](O)Cc1ccccc1", "relative_enthalpy_kj_per_mol": 0.0}
{"isomer": "CSCOC(=O)[C@@H](O)c1ccccc1", "relative_enthalpy_kj_per_mol": 8.7}
{"isomer": "COC(=O)CSCOc1ccccc1", "relative_enthalpy_kj_per_mol": 49.5}
{"isomer": "CS(=O)(=O)Cc1cccc([C@@H]2CO2)c1", "relative_enthalpy_kj_per_mol": 140.9}
{"isomer": "CS(=O)(=O)c1cccc(C[C@@H]2CO2)c1", "relative_enthalpy_kj_per_mol": 155.0}

C13H21FN3OPS2 (±1.3 kJ/mol):

{"isomer": "CP(C)[C@@H]1OC[C@H]1[C@H](C[C@@H]1CCSCN1)c1nnsc1F", "relative_enthalpy_kj_per_mol": 0.0}
{"isomer": "CP(C)[C@@H]1OC[C@@H]1[C@@H](C[C@@H]1CCSCN1)c1nnsc1F", "relative_enthalpy_kj_per_mol": 2.2}
{"isomer": "CP(C)[C@@H]1OC[C@@H]1[C@H](C[C@@H]1CCSCN1)c1nnsc1F", "relative_enthalpy_kj_per_mol": 8.9}
{"isomer": "CP(C)[C@@H]1OC[C@@H]1[C@H](C[C@H]1CCSCN1)c1nnsc1F", "relative_enthalpy_kj_per_mol": 10.2}

C6H9F3O2 (±0.9 kJ/mol):

{"isomer": "C/C(=C/CCO)OC(F)(F)F", "relative_enthalpy_kj_per_mol": 0.0}
{"isomer": "C/C(=C\\CCO)OC(F)(F)F", "relative_enthalpy_kj_per_mol": 2.3}

C4H7BrO2 (±0.7 kJ/mol):

{"isomer": "COC[C@@H]1O[C@H]1Br", "relative_enthalpy_kj_per_mol": 0.0}
{"isomer": "COC[C@@H]1O[C@@H]1Br", "relative_enthalpy_kj_per_mol": 1.0}

C10H18N2 (±0.9 kJ/mol):

{"isomer": "C1C[C@@H]2C[C@@H]3CNC[C@@H]3[C@H]2CN1", "relative_enthalpy_kj_per_mol": 0.0}
{"isomer": "C1C[C@@H]2C[C@@H]3CNC[C@@H]3[C@@H]2CN1", "relative_enthalpy_kj_per_mol": 20.5}
{"isomer": "C1C[C@@H]2C[C@@H]3CNC[C@H]3[C@@H]2CN1", "relative_enthalpy_kj_per_mol": 51.1}
{"isomer": "C1C[C@@H]2C[C@H]3CNC[C@@H]3[C@@H]2CN1", "relative_enthalpy_kj_per_mol": 57.7}

C7H10O5S (±1 kJ/mol):

{"isomer": "COC(=O)C(=O)/C=C\\[C@@H](O)[S@@](C)=O", "relative_enthalpy_kj_per_mol": 0.0}
{"isomer": "COC(=O)C(=O)/C=C/[C@@H](O)[S@](C)=O", "relative_enthalpy_kj_per_mol": 2.7}
{"isomer": "COC(=O)C(=O)/C=C\\[C@@H](O)[S@](C)=O", "relative_enthalpy_kj_per_mol": 7.1}
{"isomer": "COC(=O)C(=O)/C=C/[C@@H](O)[S@@](C)=O", "relative_enthalpy_kj_per_mol": 9.0}

C11H11NOS (±1 kJ/mol):

{"isomer": "C=CO[C@@H](/C=C/c1cccs1)CC#N", "relative_enthalpy_kj_per_mol": 0.0}
{"isomer": "C=CO[C@@H](/C=C\\c1cccs1)CC#N", "relative_enthalpy_kj_per_mol": 4.4}

C12H16 (±0.9 kJ/mol):

{"isomer": "CC(C)C/C=C/c1ccccc1", "relative_enthalpy_kj_per_mol": 0.0}
{"isomer": "CC(C)C/C=C\\c1ccccc1", "relative_enthalpy_kj_per_mol": 7.7}